## Tautomeric equilibria (calculated, gas phase, 298.15 K, ±1 to 2 kJ/mol)

| tautomer A | tautomer B | ΔH (A to B) (kJ/mol) | ΔG (A to B) (kJ/mol) | B at equilibrium (%) |
| --- | --- | --- | --- | --- |
| CCC(=S)CCC(C)=O | CCC(=S)CC=C(C)O | 42 | 44 | <1 |
| CCC(=S)CCC(C)=O | C=C(O)CCC(=S)CC | 58 | 60 | <1 |
| CCC(=S)CCC(C)=O | CCC(S)=CCC(C)=O | 11 | 10 | 2 |
| CCC(=S)CCC(C)=O | CC=C(S)CCC(C)=O | 9 | 6 | 7 |
| CCC(=S)CCOC | CC=C(S)CCOC | 6 | 2 | 32 |
| CCC(=S)CCOC | CCC(S)=CCOC | 12 | 10 | 2 |
| CCC(=S)CN(C)C | CC=C(S)CN(C)C | -11 | -12 | >99 |
| CCC(=S)CN(C)C | CCC(S)=CN(C)C | -8 | -9 | 98 |
| CCC(=S)Cc1ccc(OC)cc1 | CCC(S)=Cc1ccc(OC)cc1 | -2 | -3 | 80 |
| CCC(=S)Cc1ccc(OC)cc1 | CC=C(S)Cc1ccc(OC)cc1 | -3 | -5 | 89 |
| CCCC=S | CCC=CS | -5 | -7 | 94 |
| CN(C)C(=S)CCc1ccccc1 | CN(C)C(S)=CCc1ccccc1 | 72 | 71 | <1 |
| CN(C)C(=S)Cc1cccs1 | CN(C)C(S)=Cc1cccs1 | 56 | 59 | <1 |
| CN(C)CC=S | CN(C)C=CS | -25 | -26 | >99 |